Conformers (computed, gas phase, atoms numbered as in the SMILES, hydrogens last, from a machine-learned potential, ±0.4 kJ/mol):

C[Si](C)(C)[C@@H]1COC[C@@H]2CNS[C@@]2(F)[C@H](B(O)O)C1

conformer	shape	relative energy (kJ/mol)
1	C1-Si2-C5-C6 -50°; C13-C15-B16-O17 -28°; C15-B16-O17-H39 -2°; C15-B16-O18-H40 177°	0.0
2	C1-Si2-C5-C6 179°; C13-C15-B16-O17 145°; C15-B16-O17-H39 176°; C15-B16-O18-H40 2°	8.1
3	C1-Si2-C5-C6 -171°; C13-C15-B16-O17 -104°; C15-B16-O17-H39 180°; C15-B16-O18-H40 -2°	14.1
4	C1-Si2-C5-C6 -57°; C13-C15-B16-O17 -169°; C15-B16-O17-H39 -177°; C15-B16-O18-H40 177°	26.6

C[Si](C)(C)[C@@H]1COC[C@@H]2CNS[C@]2(F)[C@@H](B(O)O)C1

conformer	shape	relative energy (kJ/mol)
1	C1-Si2-C5-C6 -168°; C13-C15-B16-O17 157°; C15-B16-O17-H39 174°; C15-B16-O18-H40 -4°; hydrogen bond N11-H···O7 2.17 Å	0.0
2	C1-Si2-C5-C6 76°; C13-C15-B16-O17 64°; C15-B16-O17-H39 5°; C15-B16-O18-H40 6°; hydrogen bond O17-H···O7 1.80 Å	13.1
3	C1-Si2-C5-C6 -168°; C13-C15-B16-O17 -79°; C15-B16-O17-H39 1°; C15-B16-O18-H40 180°	16.0

C[Si](C)(C)[C@@H]1COC[C@H]2CNS[C@@]2(F)[C@@H](B(O)O)C1

conformer	shape	relative energy (kJ/mol)
1	C1-Si2-C5-C6 54°; C13-C15-B16-O17 19°; C15-B16-O17-H39 -16°; C15-B16-O18-H40 -177°	0.0
2	C1-Si2-C5-C6 58°; C13-C15-B16-O17 92°; C15-B16-O17-H39 -3°; C15-B16-O18-H40 8°	4.7
3	C1-Si2-C5-C6 -64°; C13-C15-B16-O17 76°; C15-B16-O17-H39 -177°; C15-B16-O18-H40 6°	5.0
4	C1-Si2-C5-C6 51°; C13-C15-B16-O17 79°; C15-B16-O17-H39 -1°; C15-B16-O18-H40 8°	14.1